Length of the C-C bond by substituent (calculated, isolated molecules)

| substituent | molecule | length of the C-C bond (Å) |
| --- | --- | --- |
| phenoxy | c1ccc(CCOc2ccccc2)cc1 | 1.517 |
| formyl | O=CCCc1ccccc1 | 1.523 |
| 4-chlorophenyl | Clc1ccc(CCc2ccccc2)cc1 | 1.540 |
| dimethylamino | CN(C)CCc1ccccc1 | 1.526 |
| isopropyl | CC(C)CCc1ccccc1 | 1.532 |
| difluoromethyl | FC(F)CCc1ccccc1 | 1.530 |
| silyl | [SiH3]CCc1ccccc1 | 1.536 |
| hydroxy | OCCc1ccccc1 ((2-hydroxyethyl)benzene) | 1.526 |
| amino | NCCc1ccccc1 | 1.526 |
| phenyl | c1ccc(CCc2ccccc2)cc1 | 1.540 |
| ethynyl | C#CCCc1ccccc1 | 1.536 |
| acetamido | CC(=O)NCCc1ccccc1 | 1.532 |
| H | CCc1ccccc1 (ethylbenzene) | 1.528 |
| acetyl | CC(=O)CCc1ccccc1 | 1.527 |
| carboxymethyl | O=C(O)CCCc1ccccc1 | 1.532 |
| trifluoromethyl | FC(F)(F)CCc1ccccc1 | 1.528 |
| methyl | CCCc1ccccc1 | 1.529 |
| aminomethyl | NCCCc1ccccc1 | 1.532 |